Effects of one substituent, computed (isolated molecules, 298.15 K, ±0.5 kcal/mol):

Bond dissociation enthalpy:

substituent,molecule,product,bond dissociation enthalpy (kcal/mol)
ethynyl,C#Cc1coc(CC)n1,C#Cc1[c]oc(CC)n1 + [H],121.7
hydroxy,CCc1nc(O)co1,CCc1nc(O)[c]o1 + [H],123.1
nitro,CCc1nc([N+](=O)[O-])co1,CCc1nc([N+](=O)[O-])[c]o1 + [H],123.5
amino,CCc1nc(N)co1,CCc1nc(N)[c]o1 + [H],115.9
phenyl,CCc1nc(-c2ccccc2)co1,CCc1nc(-c2ccccc2)[c]o1 + [H],120.4
acetyl,CCc1nc(C(C)=O)co1,CCc1nc(C(C)=O)[c]o1 + [H],122.0
dimethylamino,CCc1nc(N(C)C)co1,CCc1nc(N(C)C)[c]o1 + [H],112.4
carbamoyl,CCc1nc(C(N)=O)co1,CCc1nc(C(N)=O)[c]o1 + [H],122.4
bromo,CCc1nc(Br)co1,CCc1nc(Br)[c]o1 + [H],122.8
chloro,CCc1nc(Cl)co1,CCc1nc(Cl)[c]o1 + [H],122.8
acetamido,CCc1nc(NC(C)=O)co1,CCc1nc(NC(C)=O)[c]o1 + [H],123.4
methylsulfonyl,CCc1nc(S(C)(=O)=O)co1,CCc1nc(S(C)(=O)=O)[c]o1 + [H],123.3
formyl,CCc1nc(C=O)co1,CCc1nc(C=O)[c]o1 + [H],122.0
fluoro,CCc1nc(F)co1,CCc1nc(F)[c]o1 + [H],123.3
benzyl,CCc1nc(Cc2ccccc2)co1,CCc1nc(Cc2ccccc2)[c]o1 + [H],121.6
trifluoromethyl,CCc1nc(C(F)(F)F)co1,CCc1nc(C(F)(F)F)[c]o1 + [H],122.5
H,CCc1ncco1,CCc1nc[c]o1 + [H],121.0
methylthio,CCc1nc(SC)co1,CCc1nc(SC)[c]o1 + [H],122.0
hydroxymethyl,CCc1nc(CO)co1,CCc1nc(CO)[c]o1 + [H],121.2
tert-butyl,CCc1nc(C(C)(C)C)co1,CCc1nc(C(C)(C)C)[c]o1 + [H],120.8

substituent,molecule,product,bond dissociation enthalpy (kcal/mol)
nitro,O=[N+]([O-])c1ccc(F)cc1,O=[N+]([O-])c1[c]cc(F)cc1 + [H],115.9
hydroxy,Oc1ccc(F)cc1,Oc1[c]cc(F)cc1 + [H],113.5
methyl,Cc1ccc(F)cc1,Cc1[c]cc(F)cc1 + [H],112.7
aminomethyl,NCc1ccc(F)cc1,NCc1[c]cc(F)cc1 + [H],112.8
acetyl,CC(=O)c1ccc(F)cc1,CC(=O)c1[c]cc(F)cc1 + [H],112.1
tert-butyl,CC(C)(C)c1ccc(F)cc1,CC(C)(C)c1[c]cc(F)cc1 + [H],111.6
mercapto,Fc1ccc(S)cc1,Fc1c[c]c(S)cc1 + [H],113.0
isopropyl,CC(C)c1ccc(F)cc1,CC(C)c1[c]cc(F)cc1 + [H],112.2
hydroxymethyl,OCc1ccc(F)cc1,OCc1[c]cc(F)cc1 + [H],112.1
amino,Nc1ccc(F)cc1,Nc1[c]cc(F)cc1 + [H],113.4
methoxycarbonyl,COC(=O)c1ccc(F)cc1,COC(=O)c1[c]cc(F)cc1 + [H],114.0
propargyl,C#CCc1ccc(F)cc1,C#CCc1[c]cc(F)cc1 + [H],113.2
carboxy,O=C(O)c1ccc(F)cc1,O=C(O)c1[c]cc(F)cc1 + [H],114.2
ethynyl,C#Cc1ccc(F)cc1,C#Cc1[c]cc(F)cc1 + [H],114.3
sulfooxy,O=S(=O)(O)Oc1ccc(F)cc1,O=S(=O)(O)Oc1[c]cc(F)cc1 + [H],115.3
fluoromethyl,FCc1ccc(F)cc1,FCc1[c]cc(F)cc1 + [H],112.8
cyano,N#Cc1ccc(F)cc1,N#Cc1[c]cc(F)cc1 + [H],114.9
cyanomethyl,N#CCc1ccc(F)cc1,N#CCc1[c]cc(F)cc1 + [H],113.4
bromo,Fc1ccc(Br)cc1,Fc1c[c]c(Br)cc1 + [H],114.3
methoxy,COc1ccc(F)cc1,COc1[c]cc(F)cc1 + [H],112.9

Deprotonation enthalpy:

substituent,molecule,product,deprotonation enthalpy (kcal/mol)
methoxycarbonyl,COC(=O)CCN=O,COC(=O)[CH-]CN=O,358.4
carboxy,O=NCCC(=O)O,O=NC[CH-]C(=O)O,357.5
cyano,N#CCCN=O,N#C[CH-]CN=O,356.4
methylsulfonyl,CS(=O)(=O)CCN=O,CS(=O)(=O)[CH-]CN=O,353.0
nitro,O=NCC[N+](=O)[O-],O=NC[CH-][N+](=O)[O-],343.8
carbamoyl,NC(=O)CCN=O,NC(=O)[CH-]CN=O,361.1
formyl,O=CCCN=O,O=C[CH-]CN=O,351.3
methylsulfinyl,CS(=O)CCN=O,CS(=O)[CH-]CN=O,362.5
acetyl,CC(=O)CCN=O,CC(=O)[CH-]CN=O,354.5